## Vibrations of C#Cc1cc(P(C)C)cc(/N=C/C2CCCC2)c1N, C16H21N2P, computed (gas phase, harmonic)

Frequencies (harmonic, cm-1): 12, 24, 28, 43, 56, 83, 90, 102, 127, 151, 178, 181, 206, 212, 224, 252, 272, 303, 336, 337, 372, 387, 411, 440, 466, 474, 482, 545, 562, 595, 603, 609, 615, 630, 668, 675, 691, 722, 772, 776, 791, 826, 838, 882, 895, 899, 903, 912, 924, 926, 946, 953, 968, 983, 997, 1001, 1060, 1103, 1130, 1132, 1166, 1212, 1218, 1233, 1268, 1274, 1275, 1295, 1303, 1313, 1315, 1328, 1331, 1342, 1346, 1346, 1367, 1403, 1426, 1464, 1467, 1476, 1479, 1490, 1500, 1502, 1507, 1526, 1606, 1622, 1649, 1703, 2155, 3007, 3026, 3026, 3029, 3037, 3054, 3063, 3068, 3095, 3105, 3108, 3112, 3113, 3122, 3128, 3129, 3170, 3180, 3460, 3554, 3676
Zero-point energy: 210.1 kcal/mol
Entropy at 298.15 K (vibrations below 60 cm^-1 counted as 60): 620.1 J/(mol K)
Rotational constants (GHz): 0.471, 0.164, 0.129